# Calculated isomers (gas phase, 298.15 K)

## C6H8N2O2 (±0.5 kcal/mol)

isomer: enthalpy above the lowest of these (kcal/mol)
COC(=O)c1c[nH]c(C)n1: 0.0
COc1c[nH]c(C(C)=O)n1: 14.0
OCc1cnc(CO)nc1: 19.7
COc1ncc(CO)cn1: 21.0
OCc1cnc(CO)cn1: 22.4
COc1cnc(CO)cn1: 24.5
COc1cnc(CO)nc1: 27.0
COc1cnc(OC)cn1: 28.4

## C11H13F3N2O (±0.3 kcal/mol)

CN(C)C/C(=N\O)c1ccc(C(F)(F)F)cc1: 0.0
CN(C)C/C(=N/O)c1ccc(C(F)(F)F)cc1: 1.4

## C8H16O3 (±0.5 kcal/mol)

CC(C)CC[C@H](CO)C(=O)O: 0.0
CC(C)[C@H](CCCO)C(=O)O: 0.9
CO[C@H](CC(C)(C)C)C(=O)O: 10.5
CC(=O)OCCCCCCO: 11.4
COC[C@H](CC(C)C)C(=O)O: 11.6
CCC[C@H](CCO)C(=O)OC: 12.4
COC(=O)CCCCCCO: 13.9
COC[C@H](CC=O)CCCO: 39.7

## C15H19NO5S (±0.9 kcal/mol)

CSc1ccnc(C(=O)OC(=O)O)c1[C@H](O)C1CCCCC1: 0.0
COc1cc2c(c(C(C)=O)c1)[C@](NC(C)=O)(S(C)(=O)=O)CC2: 5.5

## C5H5BrN2O (±0.4 kcal/mol)

N#CN1C[C@H](Br)CC1=O: 0.0
OCc1ccnc(Br)n1: 1.1

## C10H12N2O (±0.2 kcal/mol)

C[C@H]1C(=O)N[C@@H]1c1ccc(N)cc1: 0.0
C[C@H]1C(=O)N[C@H]1c1ccc(N)cc1: 0.3